**Calculated bond lengths and angles (gas phase, atoms numbered as in the SMILES, hydrogens last)**

**O=C(NC[N+](=O)[O-])c1cccc(Cl)c1**

bond: length (Å)
O1=C2: 1.213
C2-N3: 1.382
N3-C4: 1.409
C4-N5: 1.526
N5=O6: 1.216
N5-O7: 1.217
C2-C8: 1.491
C8:C9: 1.393
C9:C10: 1.388
C10:C11: 1.391
C11:C12: 1.388
C12-Cl13: 1.730
C12:C14: 1.388
C14:C8: 1.394
N3-H15: 1.005
C4-H16: 1.083
C4-H17: 1.085
C9-H18: 1.080
C10-H19: 1.080
C11-H20: 1.080
C14-H21: 1.080

angle: value (degrees)
O1-C2-N3: 121.4
O1-C2-C8: 122.6
N3-C2-C8: 116.0
C2-N3-C4: 117.9
N3-C4-N5: 112.7
C4-N5-O6: 118.4
C4-N5-O7: 115.2
O6-N5-O7: 126.5
C2-C8-C9: 117.5
C2-C8-C14: 122.3
C9-C8-C14: 120.2
C8-C9-C10: 119.8
C9-C10-C11: 120.5
C10-C11-C12: 119.1

**C=C(/C=C/F)Oc1ccccc1**

bond: length (Å)
C1=C2: 1.339
C2-C3: 1.455
C3=C4: 1.329
C4-F5: 1.341
C2-O6: 1.372
O6-C7: 1.384
C7:C8: 1.387
C8:C9: 1.391
C9:C10: 1.391
C10:C11: 1.391
C11:C12: 1.391
C12:C7: 1.387
C1-H13: 1.078
C1-H14: 1.078
C3-H15: 1.080
C4-H16: 1.078
C8-H17: 1.080
C9-H18: 1.081
C10-H19: 1.080
C11-H20: 1.081
C12-H21: 1.081

angle: value (degrees)
C1-C2-C3: 123.1
C1-C2-O6: 124.8
C3-C2-O6: 112.1
C2-C3-C4: 122.7
C3-C4-F5: 120.7
C2-O6-C7: 116.9
O6-C7-C8: 119.3
O6-C7-C12: 119.3
C8-C7-C12: 121.4
C7-C8-C9: 119.1
C8-C9-C10: 120.3
C9-C10-C11: 119.9
C10-C11-C12: 120.2
C11-C12-C7: 119.1

**CO/C(CC(F)(F)F)=N\CB(O)O**

bond: length (Å)
C1-O2: 1.425
O2-C3: 1.354
C3-C4: 1.507
C4-C5: 1.511
C5-F6: 1.342
C5-F7: 1.338
C5-F8: 1.330
C3=N9: 1.265
N9-C10: 1.467
C10-B11: 1.579
B11-O12: 1.361
B11-O13: 1.358
C1-H14: 1.087
C1-H15: 1.084
C1-H16: 1.090
C4-H17: 1.086
C4-H18: 1.087
C10-H19: 1.094
C10-H20: 1.094
O12-H21: 0.959
O13-H22: 0.966

angle: value (degrees)
C1-O2-C3: 120.2
O2-C3-C4: 120.1
O2-C3-N9: 120.9
C4-C3-N9: 118.9
C3-C4-C5: 112.9
C4-C5-F6: 112.2
C4-C5-F7: 110.2
C4-C5-F8: 112.3
F6-C5-F7: 107.1
F6-C5-F8: 107.2
F7-C5-F8: 107.6
C3-N9-C10: 118.1
N9-C10-B11: 109.0
C10-B11-O12: 119.6

**O/N=C/[C@H]1Cc2cnc(N[C@H]3CCSc4nnncc43)nc2C1**

bond: length (Å)
O1-N2: 1.401
N2=C3: 1.273
C3-C4: 1.487
C4-C5: 1.550
C5-C6: 1.502
C6:C7: 1.377
C7:N8: 1.342
N8:C9: 1.336
C9-N10: 1.366
N10-C11: 1.454
C11-C12: 1.526
C12-C13: 1.516
C13-S14: 1.812
S14-C15: 1.740
C15:N16: 1.347
N16:N17: 1.313
N17:N18: 1.326
N18:C19: 1.333
C19:C20: 1.383
C9:N21: 1.350
N21:C22: 1.320
C22-C23: 1.501
C23-C4: 1.544
C22:C6: 1.397
C20-C11: 1.505
C20:C15: 1.391
O1-H24: 0.960
C3-H25: 1.089
C4-H26: 1.090
C5-H27: 1.088
C5-H28: 1.094
C7-H29: 1.083
N10-H30: 1.005
C11-H31: 1.092
C12-H32: 1.089
C12-H33: 1.092
C13-H34: 1.089
C13-H35: 1.088
C19-H36: 1.084
C23-H37: 1.087
C23-H38: 1.094

angle: value (degrees)
O1-N2-C3: 110.7
N2-C3-C4: 119.6
C3-C4-C5: 113.3
C3-C4-C23: 113.7
C5-C4-C23: 104.6
C4-C5-C6: 102.2
C5-C6-C7: 133.3
C5-C6-C22: 110.5
C7-C6-C22: 116.2
C6-C7-N8: 121.7
C7-N8-C9: 116.4
N8-C9-N10: 117.5
N8-C9-N21: 127.3
N10-C9-N21: 115.3

**O/N=C\[C@H]1Cc2cnc(N[C@H]3CCSc4nnncc43)nc2C1**

bond: length (Å)
O1-N2: 1.394
N2=C3: 1.278
C3-C4: 1.507
C4-C5: 1.565
C5-C6: 1.499
C6:C7: 1.382
C7:N8: 1.337
N8:C9: 1.335
C9-N10: 1.388
N10-C11: 1.464
C11-C12: 1.520
C12-C13: 1.520
C13-S14: 1.815
S14-C15: 1.742
C15:N16: 1.345
N16:N17: 1.314
N17:N18: 1.324
N18:C19: 1.336
C19:C20: 1.383
C9:N21: 1.339
N21:C22: 1.327
C22-C23: 1.497
C23-C4: 1.552
C22:C6: 1.387
C20-C11: 1.511
C20:C15: 1.391
O1-H24: 0.968
C3-H25: 1.083
C4-H26: 1.088
C5-H27: 1.090
C5-H28: 1.091
C7-H29: 1.083
N10-H30: 1.010
C11-H31: 1.088
C12-H32: 1.091
C12-H33: 1.090
C13-H34: 1.089
C13-H35: 1.088
C19-H36: 1.080
C23-H37: 1.088
C23-H38: 1.092

angle: value (degrees)
O1-N2-C3: 111.7
N2-C3-C4: 128.9
C3-C4-C5: 113.1
C3-C4-C23: 113.5
C5-C4-C23: 105.9
C4-C5-C6: 104.0
C5-C6-C7: 132.2
C5-C6-C22: 111.5
C7-C6-C22: 116.3
C6-C7-N8: 121.6
C7-N8-C9: 116.4
N8-C9-N10: 115.7
N8-C9-N21: 127.2
N10-C9-N21: 117.1

**O/N=C\[C@H]1Cc2cnc(N[C@@H]3CCSc4nnncc43)nc2C1**

bond: length (Å)
O1-N2: 1.404
N2=C3: 1.276
C3-C4: 1.493
C4-C5: 1.545
C5-C6: 1.502
C6:C7: 1.377
C7:N8: 1.341
N8:C9: 1.336
C9-N10: 1.363
N10-C11: 1.451
C11-C12: 1.527
C12-C13: 1.516
C13-S14: 1.812
S14-C15: 1.740
C15:N16: 1.347
N16:N17: 1.313
N17:N18: 1.326
N18:C19: 1.333
C19:C20: 1.383
C9:N21: 1.350
N21:C22: 1.320
C22-C23: 1.501
C23-C4: 1.548
C22:C6: 1.397
C20-C11: 1.505
C20:C15: 1.391
O1-H24: 0.960
C3-H25: 1.084
C4-H26: 1.090
C5-H27: 1.089
C5-H28: 1.094
C7-H29: 1.084
N10-H30: 1.004
C11-H31: 1.092
C12-H32: 1.092
C12-H33: 1.090
C13-H34: 1.088
C13-H35: 1.089
C19-H36: 1.083
C23-H37: 1.094
C23-H38: 1.087

angle: value (degrees)
O1-N2-C3: 111.0
N2-C3-C4: 126.4
C3-C4-C5: 113.7
C3-C4-C23: 113.3
C5-C4-C23: 105.1
C4-C5-C6: 102.4
C5-C6-C7: 133.1
C5-C6-C22: 110.6
C7-C6-C22: 116.2
C6-C7-N8: 121.8
C7-N8-C9: 116.3
N8-C9-N10: 117.4
N8-C9-N21: 127.3
N10-C9-N21: 115.3